Reaction energies (computed, isolated molecules, 298.15 K, ±0.5 to 1.2 kcal/mol):

reaction: type; ΔH (kcal/mol)
CC[Si](C)(CCCCC1CCCCN1)c1ccnnc1 + C (methane) -> CC (ethane) + C[Si](C)(CCCCC1CCCCN1)c1ccnnc1: exchange of groups with methane; 3.5
CC[Si](C)(CCCCC1CCCCN1)c1ccnnc1 + O[N+](=O)[O-] (nitric acid) -> CC[Si](C)(CCCCC1CCCCN1)c1ccnnc1[N+](=O)[O-] + O (water): nitration of the aromatic ring with nitric acid; -26.1
CC[Si](C)(CCCCC1CCCCN1)c1ccnnc1 + O[N+](=O)[O-] (nitric acid) -> CC[Si](C)(CCCCC1CCCCN1)c1cnncc1[N+](=O)[O-] + O (water): nitration of the aromatic ring with nitric acid; -25.4
CC[Si](C)(CCCCC1CCCCN1)c1ccnnc1 + ClCl (chlorine) -> CC[Si](C)(c1ccnnc1)C(Cl)CCCC1CCCCN1 + Cl (hydrogen chloride): chlorination of a saturated carbon; -29.4
C=CC=NCC(=O)O + BrBr (bromine) -> O=C(O)CN=CC(Br)CBr: addition of bromine to the C=C bond; -23.4
C=CC=NCC(=O)O + CN (methylamine) -> C=CC=NCC(=O)NC + O (water): condensation of the acid with methylamine; -9.4
C=CC=NCC(=O)O + Cl (hydrogen chloride) -> CC(Cl)C=NCC(=O)O: addition of hydrogen chloride to the C=C bond; -12.2
C=CC=NCC(=O)O + [H][H] (hydrogen) -> C=CCNCC(=O)O: hydrogenation of the C=N bond; -17.6
COC(=O)CNC(=O)NCC1CC1 + O (water) -> COC(=O)CN + O=C(O)NCC1CC1: hydrolysis of the C(=O)-N bond; 3.2
COC(=O)CNC(=O)NCC1CC1 + [H][H] (hydrogen) -> CCCCNC(=O)NCC(=O)OC: opening of the three-membered ring with hydrogen; -35.5
COC(=O)CNC(=O)NCC1CC1 + O (water) -> COC(=O)CNC(=O)O + NCC1CC1 (aminomethylcyclopropane): hydrolysis of the C(=O)-N bond; 4.3
COC(=O)CNC(=O)NCC1CC1 + [H][H] (hydrogen) -> COC(=O)CNC(=O)NCC(C)C: opening of the three-membered ring with hydrogen; -37.6
O=C1CC([N+](=O)[O-])CCN1C(F)(F)F + 3 [H][H] (hydrogen) -> NC1CCN(C(F)(F)F)C(=O)C1 + 2 O (water): reduction of the nitro group with hydrogen; -105.8
O=C1CC([N+](=O)[O-])CCN1C(F)(F)F + ClCl (chlorine) -> O=C1CC(Cl)([N+](=O)[O-])CCN1C(F)(F)F + Cl (hydrogen chloride): chlorination of a saturated carbon; -25.3
O=C1CC([N+](=O)[O-])CCN1C(F)(F)F + ClCl (chlorine) -> O=C1CC([N+](=O)[O-])C(Cl)CN1C(F)(F)F + Cl (hydrogen chloride): chlorination of a saturated carbon; -26.2
CC(C)COCC=O + C#N (hydrogen cyanide) -> CC(C)COCC(O)C#N: addition of hydrogen cyanide to the carbonyl group; -16.0
CC(C)COCC=O + ClCl (chlorine) -> CC(C)(Cl)COCC=O + Cl (hydrogen chloride): chlorination of a saturated carbon; -32.8
CC(C)COCC=O + NO (hydroxylamine) -> CC(C)COCC=NO + O (water): oxime formation; -13.4
CC(C)COCC=O + [H][H] (hydrogen) -> CC(C)COCCO: hydrogenation of the C=O bond; -20.4
O=CCC(CCO)COc1ccccc1 + ClCl (chlorine) -> O=CCC(CCO)COc1cccc(Cl)c1 + Cl (hydrogen chloride): chlorination of the aromatic ring; -28.9
O=CCC(CCO)COc1ccccc1 + O (water) -> OCCC(COc1ccccc1)CC(O)O: hydration of the carbonyl group; -4.6
O=CCC(CCO)COc1ccccc1 + NO (hydroxylamine) -> OCCC(CC=NO)COc1ccccc1 + O (water): oxime formation; -10.4
O=CCC(CCO)COc1ccccc1 + CO (methanol) -> COC(O)CC(CCO)COc1ccccc1: addition of methanol to the carbonyl group; -10.2
O=C(S)Cc1ccccc1 + C (methane) -> CCc1ccccc1 (ethylbenzene) + O=CS: exchange of groups with methane; 9.3
O=C(S)Cc1ccccc1 + ClCl (chlorine) -> O=C(S)Cc1ccccc1Cl + Cl (hydrogen chloride): chlorination of the aromatic ring; -30.1
O=C(S)Cc1ccccc1 + ClCl (chlorine) -> O=C(S)Cc1cccc(Cl)c1 + Cl (hydrogen chloride): chlorination of the aromatic ring; -29.2
O=C(S)Cc1ccccc1 + O[N+](=O)[O-] (nitric acid) -> O=C(S)Cc1ccccc1[N+](=O)[O-] + O (water): nitration of the aromatic ring with nitric acid; -28.5
CCC(O)C(=O)NCSC + C (methane) -> CCC (propane) + CSCNC(=O)CO: exchange of groups with methane; 6.9
CCC(O)C(=O)NCSC -> CCC(=O)C(=O)NCSC + [H][H] (hydrogen): loss of hydrogen from the alcohol; 16.1
CCC(O)C(=O)NCSC + OO (hydrogen peroxide) -> CCC(O)C(=O)NCS(C)=O + O (water): oxidation of the sulfur atom with hydrogen peroxide; -52.3
CCC(O)C(=O)NCSC + ClCl (chlorine) -> CSCNC(=O)C(O)CCCl + Cl (hydrogen chloride): chlorination of a saturated carbon; -29.1
COP(OC)OCCC(C)=O + O (water) -> COP(OC)OCCC(C)(O)O: hydration of the carbonyl group; -5.9
COP(OC)OCCC(C)=O + [H][H] (hydrogen) -> COP(OC)OCCC(C)O: hydrogenation of the C=O bond; -14.3
COP(OC)OCCC(C)=O + C#N (hydrogen cyanide) -> COP(OC)OCCC(C)(O)C#N: addition of hydrogen cyanide to the carbonyl group; -11.8
COP(OC)OCCC(C)=O + ClCl (chlorine) -> COP(OC)OC(Cl)CC(C)=O + Cl (hydrogen chloride): chlorination of a saturated carbon; -32.1
NCC=CC(=O)OCC(N)=O + C=CC=C (1,3-butadiene) -> NCC1CC=CCC1C(=O)OCC(N)=O: Diels-Alder reaction with 1,3-butadiene; -39.7
NCC=CC(=O)OCC(N)=O + ClCl (chlorine) -> NC(=O)COC(=O)C=CC(N)Cl + Cl (hydrogen chloride): chlorination of a saturated carbon; -33.2
NCC=CC(=O)OCC(N)=O + Cl (hydrogen chloride) -> NCC(Cl)CC(=O)OCC(N)=O: addition of hydrogen chloride to the C=C bond; -14.9
NCC=CC(=O)OCC(N)=O + O (water) -> NC(=O)CO + NCC=CC(=O)O: hydrolysis of the C(=O)-O bond; 1.6
CC(N)(C#N)C=O + O (water) -> CC(N)(C#N)C(O)O: hydration of the carbonyl group; -12.7
CC(N)(C#N)C=O + OO (hydrogen peroxide) -> CC(N)(C#N)C(=O)O + O (water): oxidation of the C(=O)-H group with hydrogen peroxide; -86.5
CC(N)(C#N)C=O + O (water) -> CC(N)(C=O)C(N)=O: addition of water to the C≡N bond; -24.9
CC(N)(C#N)C=O + C (methane) -> C#N (hydrogen cyanide) + CC(C)(N)C=O: exchange of groups with methane; 3.4